# Isomers of C5H12N2O, computed (isolated molecules, 298.15 K, ±0.18 kcal/mol)

isomer         relative enthalpy (kcal/mol)
CN(C)/C=N\CCO  7.5
CN(C)/C=N/CCO  0.0